## Enthalpies of isomers (computed, isolated molecules, 298.15 K)

### C14H18O (±1 kJ/mol)

{"isomer": "CC[C@@H]1C[C@H](c2ccccc2)CCC1=O", "delta_h_relative_to_the_lowest_isomer_listed_kj_per_mol": 0}
{"isomer": "CC[C@@H]1C[C@@H](c2ccccc2)CCC1=O", "delta_h_relative_to_the_lowest_isomer_listed_kj_per_mol": 6}

### C7H10ClNO2 (±2 kJ/mol)

{"isomer": "CC(=O)N1CC[C@@H](Cl)CC1=O", "delta_h_relative_to_the_lowest_isomer_listed_kj_per_mol": 0}
{"isomer": "NC(=O)[C@@H]1CCC(=O)[C@@H](Cl)C1", "delta_h_relative_to_the_lowest_isomer_listed_kj_per_mol": 5}
{"isomer": "NC(=O)[C@@H]1CC[C@H](C=O)[C@H]1Cl", "delta_h_relative_to_the_lowest_isomer_listed_kj_per_mol": 36}
{"isomer": "CC(=O)C[C@@H]1NC(=O)[C@H]1CCl", "delta_h_relative_to_the_lowest_isomer_listed_kj_per_mol": 90}
{"isomer": "O=C[C@@H]1CC[C@@H]2NCO[C@]12Cl", "delta_h_relative_to_the_lowest_isomer_listed_kj_per_mol": 124}
{"isomer": "N#C[C@@H]1C[C@H](CCO)O[C@H]1Cl", "delta_h_relative_to_the_lowest_isomer_listed_kj_per_mol": 129}
{"isomer": "CC(=O)[C@@H]1CCN(Cl)C(=O)C1", "delta_h_relative_to_the_lowest_isomer_listed_kj_per_mol": 147}
{"isomer": "O=C[C@@H]1O[C@@H](Cl)[C@@H]2NCC[C@@H]21", "delta_h_relative_to_the_lowest_isomer_listed_kj_per_mol": 150}
{"isomer": "O=[N+]([O-])/C=C/C1(Cl)CCCC1", "delta_h_relative_to_the_lowest_isomer_listed_kj_per_mol": 374}

### C5H6F4O2 (±0.9 kJ/mol)

{"isomer": "FCCO/C=C\\OC(F)(F)F", "delta_h_relative_to_the_lowest_isomer_listed_kj_per_mol": 0}
{"isomer": "FCCO/C=C/OC(F)(F)F", "delta_h_relative_to_the_lowest_isomer_listed_kj_per_mol": 4}

### C10H9NS (±2 kJ/mol)

{"isomer": "c1ccc(Cc2cscn2)cc1", "delta_h_relative_to_the_lowest_isomer_listed_kj_per_mol": 0}
{"isomer": "c1csc(Cc2ccncc2)c1", "delta_h_relative_to_the_lowest_isomer_listed_kj_per_mol": 25}
{"isomer": "C#CC/N=C/C=C/c1cccs1", "delta_h_relative_to_the_lowest_isomer_listed_kj_per_mol": 280}

### C7H14N2 (±0.8 kJ/mol)

{"isomer": "C1CN[C@H]2CC[C@H]2NC1", "delta_h_relative_to_the_lowest_isomer_listed_kj_per_mol": 0}
{"isomer": "C1CN[C@@H]2CC[C@H]2NC1", "delta_h_relative_to_the_lowest_isomer_listed_kj_per_mol": 13}

### C10H12OS (±0.9 kJ/mol)

{"isomer": "CC(=O)C[C@@H]1C[C@@H]1c1cccs1", "delta_h_relative_to_the_lowest_isomer_listed_kj_per_mol": 0}
{"isomer": "CC(=O)C[C@@H]1C[C@H]1c1cccs1", "delta_h_relative_to_the_lowest_isomer_listed_kj_per_mol": 4}